**Bond lengths and angles (calculated, gas phase, atoms numbered as in the SMILES, hydrogens last)**

**C=CCN(C/C=N\O)[C@@H](C)[C@@](CO)(c1ccc(N)cc1)[C@@H](S)NO**

{"bond": "C1=C2", "length_angstrom": 1.332}
{"bond": "C2-C3", "length_angstrom": 1.503}
{"bond": "C3-N4", "length_angstrom": 1.468}
{"bond": "N4-C5", "length_angstrom": 1.463}
{"bond": "C5-C6", "length_angstrom": 1.503}
{"bond": "C6=N7", "length_angstrom": 1.276}
{"bond": "N7-O8", "length_angstrom": 1.399}
{"bond": "N4-C9", "length_angstrom": 1.477}
{"bond": "C9-C10", "length_angstrom": 1.529}
{"bond": "C9-C11", "length_angstrom": 1.563}
{"bond": "C11-C12", "length_angstrom": 1.532}
{"bond": "C12-O13", "length_angstrom": 1.420}
{"bond": "C11-C14", "length_angstrom": 1.529}
{"bond": "C14:C15", "length_angstrom": 1.399}
{"bond": "C15:C16", "length_angstrom": 1.384}
{"bond": "C16:C17", "length_angstrom": 1.396}
{"bond": "C17-N18", "length_angstrom": 1.395}
{"bond": "C17:C19", "length_angstrom": 1.392}
{"bond": "C19:C20", "length_angstrom": 1.392}
{"bond": "C11-C21", "length_angstrom": 1.555}
{"bond": "C21-S22", "length_angstrom": 1.857}
{"bond": "C21-N23", "length_angstrom": 1.441}
{"bond": "N23-O24", "length_angstrom": 1.420}
{"bond": "C20:C14", "length_angstrom": 1.398}

{"angle": "C1-C2-C3", "value_degrees": 122.8}
{"angle": "C2-C3-N4", "value_degrees": 113.9}
{"angle": "C3-N4-C5", "value_degrees": 111.6}
{"angle": "C3-N4-C9", "value_degrees": 114.5}
{"angle": "C5-N4-C9", "value_degrees": 110.2}
{"angle": "N4-C5-C6", "value_degrees": 114.1}
{"angle": "C5-C6-N7", "value_degrees": 125.7}
{"angle": "C6-N7-O8", "value_degrees": 111.4}
{"angle": "N4-C9-C10", "value_degrees": 114.0}
{"angle": "N4-C9-C11", "value_degrees": 111.4}
{"angle": "C10-C9-C11", "value_degrees": 114.4}
{"angle": "C9-C11-C12", "value_degrees": 107.9}
{"angle": "C9-C11-C14", "value_degrees": 111.5}
{"angle": "C9-C11-C21", "value_degrees": 107.0}

**C=CCN(C/C=N\O)[C@@H](C)[C@@](CO)(c1ccc(N)cc1)[C@H](S)NO**

{"bond": "C1=C2", "length_angstrom": 1.332}
{"bond": "C2-C3", "length_angstrom": 1.499}
{"bond": "C3-N4", "length_angstrom": 1.469}
{"bond": "N4-C5", "length_angstrom": 1.459}
{"bond": "C5-C6", "length_angstrom": 1.499}
{"bond": "C6=N7", "length_angstrom": 1.274}
{"bond": "N7-O8", "length_angstrom": 1.420}
{"bond": "N4-C9", "length_angstrom": 1.481}
{"bond": "C9-C10", "length_angstrom": 1.529}
{"bond": "C9-C11", "length_angstrom": 1.588}
{"bond": "C11-C12", "length_angstrom": 1.540}
{"bond": "C12-O13", "length_angstrom": 1.415}
{"bond": "C11-C14", "length_angstrom": 1.538}
{"bond": "C14:C15", "length_angstrom": 1.398}
{"bond": "C15:C16", "length_angstrom": 1.388}
{"bond": "C16:C17", "length_angstrom": 1.394}
{"bond": "C17-N18", "length_angstrom": 1.398}
{"bond": "C17:C19", "length_angstrom": 1.393}
{"bond": "C19:C20", "length_angstrom": 1.389}
{"bond": "C11-C21", "length_angstrom": 1.557}
{"bond": "C21-S22", "length_angstrom": 1.843}
{"bond": "C21-N23", "length_angstrom": 1.455}
{"bond": "N23-O24", "length_angstrom": 1.433}
{"bond": "C20:C14", "length_angstrom": 1.399}

{"angle": "C1-C2-C3", "value_degrees": 122.9}
{"angle": "C2-C3-N4", "value_degrees": 112.7}
{"angle": "C3-N4-C5", "value_degrees": 110.9}
{"angle": "C3-N4-C9", "value_degrees": 112.3}
{"angle": "C5-N4-C9", "value_degrees": 114.7}
{"angle": "N4-C5-C6", "value_degrees": 109.5}
{"angle": "C5-C6-N7", "value_degrees": 127.5}
{"angle": "C6-N7-O8", "value_degrees": 111.0}
{"angle": "N4-C9-C10", "value_degrees": 112.3}
{"angle": "N4-C9-C11", "value_degrees": 113.8}
{"angle": "C10-C9-C11", "value_degrees": 115.2}
{"angle": "C9-C11-C12", "value_degrees": 109.8}
{"angle": "C9-C11-C14", "value_degrees": 106.6}
{"angle": "C9-C11-C21", "value_degrees": 113.9}